Conformers of C#CC/C=C\CC, computed (isolated molecules, atoms numbered as in the SMILES, hydrogens last, from a machine-learned potential, ±0.004 eV)

conformer: shape, ΔE (eV)
1: C2-C3-C4-C5 119°; C4-C5-C6-C7 -111°, 0.000
2: C2-C3-C4-C5 122°; C4-C5-C6-C7 115°, 0.002
3: C2-C3-C4-C5 104°; C4-C5-C6-C7 -3°, 0.142
4: C2-C3-C4-C5 113°; C4-C5-C6-C7 1°, 0.143